# Conformers (computed, gas phase, atoms numbered as in the SMILES, hydrogens last, from a machine-learned potential, ±0.4 kJ/mol)

## NC(=O)c1cncnc1N

{"conformer": "1", "shape": "H11-N1-C2-O3 -8°; N1-C2-C4-C5 12°; N8-C9-N10-H15 174°; hydrogen bond N10-H···O3 1.93 Å", "delta_e_kj_per_mol": 0.00}
{"conformer": "2", "shape": "H11-N1-C2-O3 156°; N1-C2-C4-C5 156°; N8-C9-N10-H15 153°", "delta_e_kj_per_mol": 17.58}

## NC(=O)c1cncnc1N[C@@H]1CCNC1

{"conformer": "1", "shape": "H16-N1-C2-O3 -162°; N1-C2-C4-C5 11°; N8-C9-N10-C11 1°; C9-N10-C11-C12 -172°; hydrogen bond N10-H···O3 1.87 Å", "delta_e_kj_per_mol": 0.00}
{"conformer": "2", "shape": "H16-N1-C2-O3 9°; N1-C2-C4-C5 -13°; N8-C9-N10-C11 2°; C9-N10-C11-C12 -166°; hydrogen bond N10-H···O3 1.89 Å", "delta_e_kj_per_mol": 1.99}
{"conformer": "3", "shape": "H16-N1-C2-O3 -161°; N1-C2-C4-C5 13°; N8-C9-N10-C11 3°; C9-N10-C11-C12 65°; hydrogen bond N10-H···O3 1.86 Å", "delta_e_kj_per_mol": 2.78}
{"conformer": "4", "shape": "H16-N1-C2-O3 -7°; N1-C2-C4-C5 11°; N8-C9-N10-C11 0°; C9-N10-C11-C12 -73°; hydrogen bond N10-H···O3 1.87 Å", "delta_e_kj_per_mol": 2.85}
{"conformer": "5", "shape": "H16-N1-C2-O3 8°; N1-C2-C4-C5 -10°; N8-C9-N10-C11 -2°; C9-N10-C11-C12 -175°; hydrogen bond N10-H···O3 1.88 Å", "delta_e_kj_per_mol": 2.97}

## NC(=O)c1cnnc(C(=O)OC/N=N/c2ccc[nH]2)c1/C=N/O

{"conformer": "1", "shape": "H24-N1-C2-O3 -165°; N1-C2-C4-C5 39°; N7-C8-C9-O10 113°; C8-C9-O11-C12 178°; C9-O11-C12-N13 68°", "delta_e_kj_per_mol": 0.00}
{"conformer": "2", "shape": "H24-N1-C2-O3 -166°; N1-C2-C4-C5 39°; N7-C8-C9-O10 101°; C8-C9-O11-C12 -179°; C9-O11-C12-N13 73°", "delta_e_kj_per_mol": 2.01}
{"conformer": "3", "shape": "H24-N1-C2-O3 173°; N1-C2-C4-C5 -137°; N7-C8-C9-O10 -153°; C8-C9-O11-C12 -175°; C9-O11-C12-N13 81°; hydrogen bond N1-H···N22 2.07 Å", "delta_e_kj_per_mol": 5.09}
{"conformer": "4", "shape": "H24-N1-C2-O3 -6°; N1-C2-C4-C5 -142°; N7-C8-C9-O10 -118°; C8-C9-O11-C12 171°; C9-O11-C12-N13 -81°", "delta_e_kj_per_mol": 6.05}
{"conformer": "5", "shape": "H24-N1-C2-O3 -163°; N1-C2-C4-C5 63°; N7-C8-C9-O10 141°; C8-C9-O11-C12 -179°; C9-O11-C12-N13 80°", "delta_e_kj_per_mol": 7.31}

## NC(=O)c1cnnc2c(OC(=O)c3ccccc3)c(F)[nH]c12

{"conformer": "1", "shape": "H23-N1-C2-O3 -4°; N1-C2-C4-C5 3°; C8-C9-O10-C11 -76°; C9-O10-C11-O12 -5°; O10-C11-C13-C14 180°; hydrogen bond N21-H···O3 2.20 Å", "delta_e_kj_per_mol": 0.00}
{"conformer": "2", "shape": "H23-N1-C2-O3 1°; N1-C2-C4-C5 -1°; C8-C9-O10-C11 -122°; C9-O10-C11-O12 -6°; O10-C11-C13-C14 172°; hydrogen bond N21-H···O3 2.19 Å", "delta_e_kj_per_mol": 0.05}
{"conformer": "3", "shape": "H23-N1-C2-O3 180°; N1-C2-C4-C5 0°; C8-C9-O10-C11 100°; C9-O10-C11-O12 5°; O10-C11-C13-C14 3°; hydrogen bond N21-H···O3 2.19 Å", "delta_e_kj_per_mol": 0.31}

## NC(=O)c1cnon1

{"conformer": "1", "shape": "H9-N1-C2-O3 179°; N1-C2-C4-C5 180°", "delta_e_kj_per_mol": 0.00}
{"conformer": "2", "shape": "H9-N1-C2-O3 -161°; N1-C2-C4-C5 28°", "delta_e_kj_per_mol": 27.39}

## NC(=O)c1cnsc1S(N)(=O)=O

{"conformer": "1", "shape": "H13-N1-C2-O3 -8°; N1-C2-C4-C5 34°; S7-C8-S9-N10 120°; C8-S9-N10-H16 57°; hydrogen bond N10-H···O3 1.98 Å", "delta_e_kj_per_mol": 0.00}
{"conformer": "2", "shape": "H13-N1-C2-O3 157°; N1-C2-C4-C5 164°; S7-C8-S9-N10 121°; C8-S9-N10-H16 -69°; hydrogen bond N1-H···O12 2.01 Å", "delta_e_kj_per_mol": 1.65}
{"conformer": "3", "shape": "H13-N1-C2-O3 9°; N1-C2-C4-C5 160°; S7-C8-S9-N10 117°; C8-S9-N10-H16 110°; hydrogen bond N1-H···O12 1.99 Å", "delta_e_kj_per_mol": 8.13}
{"conformer": "4", "shape": "H13-N1-C2-O3 -8°; N1-C2-C4-C5 31°; S7-C8-S9-N10 116°; C8-S9-N10-H16 -145°; hydrogen bond N10-H···O3 2.10 Å", "delta_e_kj_per_mol": 8.67}
{"conformer": "5", "shape": "H13-N1-C2-O3 174°; N1-C2-C4-C5 157°; S7-C8-S9-N10 -8°; C8-S9-N10-H16 119°; hydrogen bond N1-H···O12 2.02 Å", "delta_e_kj_per_mol": 9.86}